# Vibrations (computed, gas phase, harmonic)

## COC(=O)[C@H]1CCCO[C@H](F)[C@@H](CCO)[C@H]1C#N, C12H18FNO4

Harmonic vibrations (cm^-1): 32, 45, 51, 59, 76, 99, 117, 138, 154, 168, 178, 202, 208, 249, 268, 282, 294, 307, 320, 340, 365, 392, 417, 456, 472, 502, 567, 577, 663, 692, 701, 757, 815, 831, 857, 872, 906, 924, 963, 972, 1003, 1026, 1043, 1050, 1065, 1087, 1099, 1111, 1133, 1138, 1157, 1185, 1186, 1197, 1216, 1231, 1241, 1261, 1271, 1271, 1294, 1321, 1329, 1346, 1374, 1380, 1383, 1391, 1401, 1404, 1410, 1418, 1424, 1448, 1479, 1487, 1491, 1497, 1500, 1509, 1519, 1531, 1794, 2286, 3030, 3036, 3039, 3041, 3046, 3052, 3067, 3074, 3080, 3087, 3088, 3093, 3104, 3107, 3112, 3151, 3182, 3840
Zero-point energy: 789 kJ/mol
Entropy at 298.15 K (vibrations below 60 cm^-1 counted as 60): 581.6 J/(mol K)
Rotational constants (GHz): 0.498, 0.339, 0.250

## COC(=O)[C@H]1CCCO[C@H]2[C@@H]1OC[C@@H]2S(=O)(=O)c1cccnn1, C14H18N2O6S

Harmonic vibrations (cm^-1): 27, 31, 36, 60, 72, 74, 83, 110, 146, 163, 173, 207, 220, 239, 242, 251, 260, 291, 294, 306, 339, 349, 370, 373, 427, 445, 455, 477, 542, 546, 576, 603, 633, 696, 735, 746, 752, 763, 799, 806, 825, 841, 869, 882, 912, 953, 966, 977, 977, 994, 1017, 1021, 1027, 1045, 1060, 1063, 1066, 1093, 1106, 1120, 1139, 1142, 1154, 1165, 1172, 1182, 1185, 1204, 1225, 1226, 1231, 1236, 1246, 1263, 1279, 1286, 1319, 1329, 1352, 1362, 1375, 1384, 1394, 1400, 1404, 1411, 1416, 1422, 1457, 1478, 1496, 1496, 1502, 1508, 1514, 1526, 1598, 1608, 1792, 3015, 3029, 3043, 3045, 3065, 3077, 3081, 3092, 3095, 3096, 3103, 3116, 3127, 3147, 3179, 3199, 3214, 3227
Zero-point energy: 857 kJ/mol
Entropy at 298.15 K (vibrations below 60 cm^-1 counted as 60): 623.4 J/(mol K)
Rotational constants (GHz): 0.346, 0.201, 0.169

## COC(=O)[C@H]1CCCO[C@@H]2[C@@H]1OC[C@H]2S(=O)(=O)c1cccnn1, C14H18N2O6S

Harmonic vibrations (cm^-1): 23, 31, 36, 57, 58, 80, 98, 111, 155, 168, 174, 191, 209, 231, 238, 251, 260, 292, 304, 322, 353, 356, 368, 373, 414, 448, 473, 495, 499, 542, 571, 579, 633, 663, 707, 732, 751, 754, 763, 794, 826, 834, 857, 913, 942, 960, 973, 978, 1016, 1022, 1027, 1030, 1043, 1052, 1064, 1066, 1093, 1098, 1111, 1121, 1134, 1140, 1157, 1171, 1177, 1184, 1185, 1212, 1220, 1222, 1226, 1230, 1245, 1256, 1276, 1300, 1317, 1328, 1360, 1370, 1375, 1379, 1388, 1400, 1410, 1412, 1431, 1455, 1456, 1481, 1486, 1496, 1500, 1508, 1510, 1520, 1597, 1608, 1786, 2994, 3020, 3027, 3038, 3043, 3065, 3073, 3086, 3090, 3094, 3105, 3112, 3124, 3147, 3179, 3200, 3214, 3226
Zero-point energy: 857 kJ/mol
Entropy at 298.15 K (vibrations below 60 cm^-1 counted as 60): 623.0 J/(mol K)
Rotational constants (GHz): 0.361, 0.206, 0.159

## COC(=O)[C@H]1CCCS[C@H](C)C1, C9H16O2S

Harmonic vibrations (cm^-1): 33, 67, 101, 117, 158, 179, 189, 228, 242, 252, 289, 307, 336, 376, 410, 420, 476, 513, 647, 689, 710, 771, 821, 839, 866, 921, 946, 973, 977, 1023, 1041, 1066, 1085, 1095, 1150, 1161, 1182, 1186, 1204, 1222, 1233, 1246, 1291, 1305, 1312, 1331, 1351, 1360, 1380, 1395, 1412, 1418, 1465, 1478, 1486, 1488, 1496, 1500, 1504, 1505, 1509, 1791, 3011, 3023, 3034, 3035, 3035, 3046, 3061, 3064, 3071, 3082, 3097, 3099, 3106, 3132, 3145, 3177
Zero-point energy: 638 kJ/mol
Entropy at 298.15 K (vibrations below 60 cm^-1 counted as 60): 470.5 J/(mol K)
Rotational constants (GHz): 1.307, 0.499, 0.409

## COC(=O)[C@H]1CCCS[C@@H](C)C1, C9H16O2S

Harmonic vibrations (cm^-1): 30, 70, 99, 116, 153, 166, 206, 223, 232, 250, 269, 290, 324, 365, 392, 423, 496, 544, 649, 698, 720, 760, 765, 865, 880, 926, 930, 976, 982, 1025, 1034, 1074, 1081, 1109, 1136, 1155, 1181, 1186, 1201, 1210, 1226, 1253, 1290, 1306, 1313, 1324, 1345, 1368, 1388, 1393, 1412, 1422, 1470, 1476, 1480, 1488, 1496, 1498, 1500, 1506, 1509, 1793, 3024, 3025, 3026, 3037, 3042, 3048, 3049, 3064, 3074, 3083, 3096, 3106, 3112, 3128, 3146, 3178
Zero-point energy: 638 kJ/mol
Entropy at 298.15 K (vibrations below 60 cm^-1 counted as 60): 472.3 J/(mol K)
Rotational constants (GHz): 1.431, 0.484, 0.390